Bond dissociation enthalpy by substituent, computed (isolated molecules, 298.15 K, ±0.03 eV)

substituent,molecule,product,bond dissociation enthalpy (eV)
H,CSSCCC#N,C[S] + N#CCC[S],2.844
methoxy,COCSSCCC#N,COC[S] + N#CCC[S],2.907
bromo,N#CCCSSCBr,N#CCC[S] + [S]CBr,2.915
vinyl,C=CCSSCCC#N,C=CC[S] + N#CCC[S],2.942
4-fluorophenyl,N#CCCSSCc1ccc(F)cc1,N#CCC[S] + Fc1ccc(C[S])cc1,2.990
4-methylphenyl,Cc1ccc(CSSCCC#N)cc1,Cc1ccc(C[S])cc1 + N#CCC[S],3.070

substituent,molecule,product,bond dissociation enthalpy (eV)
vinyl,C=CC(NC(=O)c1ccccc1)[N+](=O)[O-],C=C[CH][N+](=O)[O-] + [NH]C(=O)c1ccccc1,3.477
chloro,O=C(NC(Cl)[N+](=O)[O-])c1ccccc1,[NH]C(=O)c1ccccc1 + O=[N+]([O-])[CH]Cl,3.929
formyl,O=CC(NC(=O)c1ccccc1)[N+](=O)[O-],O=C[CH][N+](=O)[O-] + [NH]C(=O)c1ccccc1,3.951
tert-butyl,CC(C)(C)C(NC(=O)c1ccccc1)[N+](=O)[O-],CC(C)(C)[CH][N+](=O)[O-] + [NH]C(=O)c1ccccc1,4.074
methoxycarbonyl,COC(=O)C(NC(=O)c1ccccc1)[N+](=O)[O-],COC(=O)[CH][N+](=O)[O-] + [NH]C(=O)c1ccccc1,4.129
H,O=C(NC[N+](=O)[O-])c1ccccc1,[NH]C(=O)c1ccccc1 + [CH2][N+](=O)[O-],4.139
acetoxy,CC(=O)OC(NC(=O)c1ccccc1)[N+](=O)[O-],CC(=O)O[CH][N+](=O)[O-] + [NH]C(=O)c1ccccc1,4.169
nitro,O=C(NC([N+](=O)[O-])[N+](=O)[O-])c1ccccc1,[NH]C(=O)c1ccccc1 + O=[N+]([O-])[CH][N+](=O)[O-],4.320

substituent,molecule,product,bond dissociation enthalpy (eV)
hydroxymethyl,CC(=O)Oc1cccc(CO)n1,CC(=O)Oc1cc[c]c(CO)n1 + [H],4.960
chloro,CC(=O)Oc1cccc(Cl)n1,CC(=O)Oc1cc[c]c(Cl)n1 + [H],5.013
methoxy,COc1cccc(OC(C)=O)n1,COc1[c]ccc(OC(C)=O)n1 + [H],5.019
hydroxy,CC(=O)Oc1cccc(O)n1,CC(=O)Oc1cc[c]c(O)n1 + [H],5.028
formyl,CC(=O)Oc1cccc(C=O)n1,CC(=O)Oc1cc[c]c(C=O)n1 + [H],5.036
carbamoyl,CC(=O)Oc1cccc(C(N)=O)n1,CC(=O)Oc1cc[c]c(C(N)=O)n1 + [H],5.054
carboxy,CC(=O)Oc1cccc(C(=O)O)n1,CC(=O)Oc1cc[c]c(C(=O)O)n1 + [H],5.064
methylsulfonyl,CC(=O)Oc1cccc(S(C)(=O)=O)n1,CC(=O)Oc1cc[c]c(S(C)(=O)=O)n1 + [H],5.069